# Geometry and vibrations, calculated (isolated molecules, Å, at the energy minimum)

## CC(=O)N[C@@H](CCc1cccc(N)c1)c1ccncc1, C16H19N3O

Vibrational wavenumbers, cm⁻¹: 12, 17, 29, 32, 45, 61, 86, 88, 120, 199, 223, 228, 237, 294, 301, 311, 323, 363, 386, 427, 456, 480, 494, 518, 527, 541, 576, 599, 614, 642, 651, 671, 678, 712, 736, 754, 793, 802, 851, 862, 876, 888, 891, 921, 956, 981, 986, 998, 1005, 1010, 1013, 1015, 1031, 1058, 1062, 1091, 1094, 1110, 1133, 1150, 1183, 1187, 1200, 1216, 1245, 1256, 1270, 1288, 1312, 1323, 1345, 1351, 1354, 1375, 1382, 1392, 1408, 1442, 1479, 1486, 1492, 1495, 1503, 1532, 1533, 1543, 1605, 1639, 1647, 1654, 1669, 1746, 3039, 3046, 3054, 3071, 3083, 3094, 3141, 3143, 3159, 3169, 3172, 3172, 3180, 3194, 3198, 3210, 3567, 3606, 3670
Zero-point energy: 8.897 eV
Entropy at 298.15 K (vibrations below 60 cm^-1 counted as 60): 588.9 J/(mol K)
Rotational constants (GHz): 0.430, 0.288, 0.230

39
CC(=O)N[C@@H](CCc1cccc(N)c1)c1ccncc1
C 0.0911 1.6203 -1.4594
H 1.3377 0.5866 -2.8647
C 4.2448 0.7828 0.0891
C -1.9016 -2.9714 -0.3417
H 0.2244 1.7113 1.2420
H 1.4707 -1.5657 -1.8773
C 3.2464 0.3743 -0.7832
C 2.1474 -0.3304 -0.2906
H -2.2580 1.2637 3.7984
C 2.1322 -0.5902 1.0753
C -2.3082 1.0708 -0.9130
H -3.8144 0.5610 2.0891
H 5.1019 1.3280 -0.2853
H 1.3232 -1.1449 1.5272
H 3.1782 -0.3348 2.9323
O -0.2649 -3.0764 -2.0816
C -1.0259 1.4045 -0.4724
H -2.1605 -2.3271 0.4962
C -3.0363 0.8023 1.3766
N -0.0270 -1.4443 -0.5243
H -2.5212 1.0303 -1.9730
H 3.3349 0.6038 -1.8361
C -3.3005 0.7721 0.0118
H -0.2706 -0.0885 -2.7425
H -4.2922 0.5083 -0.3290
H -0.7037 1.7479 3.4571
N 4.2299 0.5457 1.4044
H -0.2355 2.3220 -2.2291
H -2.7301 -2.9988 -1.0457
H -1.7353 -3.9848 0.0171
N -1.4631 1.1426 3.1934
C -1.7655 1.1571 1.8316
H 0.9395 2.0796 -0.9495
C 3.1820 -0.1361 1.8680
C -0.6667 -2.5134 -1.0776
H -0.5355 -0.9078 0.1590
C 0.5477 0.3326 -2.1559
C 1.0554 -0.7901 -1.2316
C -0.7707 1.4571 0.8949

## CC(=O)N[C@@](CN)(S[C@H]1CCCOC1)C(=O)c1nnon1, C11H17N5O4S

Vibrational wavenumbers, cm⁻¹: 24, 31, 43, 49, 57, 75, 90, 106, 115, 124, 151, 159, 176, 228, 237, 251, 254, 266, 293, 299, 317, 342, 375, 394, 410, 439, 454, 482, 529, 553, 574, 610, 644, 673, 678, 690, 726, 761, 784, 788, 859, 871, 876, 908, 931, 932, 959, 980, 988, 1015, 1025, 1027, 1050, 1053, 1062, 1065, 1108, 1134, 1140, 1144, 1173, 1198, 1203, 1230, 1238, 1276, 1288, 1303, 1311, 1325, 1340, 1346, 1376, 1384, 1393, 1407, 1417, 1428, 1452, 1477, 1484, 1490, 1493, 1498, 1508, 1511, 1534, 1553, 1652, 1717, 1779, 2974, 2978, 3017, 3026, 3042, 3057, 3092, 3095, 3104, 3110, 3111, 3113, 3138, 3157, 3517, 3574, 3609
Zero-point energy: 8.175 eV
Entropy at 298.15 K (vibrations below 60 cm^-1 counted as 60): 631.1 J/(mol K)
Rotational constants (GHz): 0.473, 0.197, 0.190

38
CC(=O)N[C@@](CN)(S[C@H]1CCCOC1)C(=O)c1nnon1
N 0.5246 0.5736 1.4577
H -3.1714 -0.0214 -0.3545
C 0.9500 -1.6065 2.3946
N 4.2247 -0.5048 -0.2744
C -3.0543 0.5786 -2.8818
H 0.2404 2.9791 2.2138
H -3.3020 1.2948 -3.6617
C -2.2705 0.5169 -0.6807
O 1.7951 -1.7489 -0.8267
C 1.8598 -1.0297 0.1332
S -0.8433 -1.5566 0.4120
H 1.9382 -1.3350 2.7620
H -0.8010 -2.0130 -2.4944
C 0.8613 1.6062 0.6519
C 0.6749 -0.8114 1.0982
N -0.0235 -1.2244 3.4097
C -1.6122 -1.3460 -2.2065
H -2.4280 -1.0094 -4.1848
O 5.1961 0.1420 0.3965
C -2.0217 -0.4281 -3.3555
H 1.4050 3.6176 1.0297
H -0.9251 -1.6382 3.2134
N 4.6832 0.5917 1.6142
C 3.1838 -0.4301 0.5031
H 0.9491 -2.6702 2.1415
C -1.1808 -0.4933 -1.0199
O 1.3940 1.4244 -0.4361
C 0.5362 2.9800 1.1677
N 3.4796 0.2462 1.6715
H -2.4639 -1.9686 -1.9133
H -0.2594 0.0335 -1.2656
H 0.2743 -1.5425 4.3204
H 0.1109 0.7209 2.3668
H -1.9564 1.1757 0.1267
O -2.5696 1.3415 -1.7879
H -1.1475 0.1119 -3.7236
H -0.2760 3.3842 0.5647
H -3.9747 0.0594 -2.5818

## CC(=O)N[C@@H](CN)C(=O)N[C@H](Cc1cscn1)OC(F)F, C11H16F2N4O3S

Vibrational wavenumbers, cm⁻¹: 16, 25, 29, 38, 47, 58, 62, 84, 88, 111, 130, 139, 141, 172, 194, 230, 250, 270, 276, 293, 341, 356, 381, 412, 451, 488, 505, 547, 569, 578, 598, 608, 627, 656, 687, 690, 693, 720, 760, 764, 819, 832, 865, 888, 899, 916, 920, 946, 965, 996, 1014, 1030, 1053, 1065, 1082, 1105, 1123, 1137, 1148, 1177, 1179, 1182, 1206, 1233, 1257, 1257, 1273, 1304, 1335, 1354, 1368, 1390, 1396, 1404, 1410, 1422, 1431, 1456, 1469, 1473, 1481, 1490, 1502, 1547, 1563, 1590, 1648, 1704, 1740, 3039, 3045, 3060, 3072, 3091, 3098, 3103, 3139, 3144, 3153, 3231, 3269, 3434, 3511, 3588, 3602
Zero-point energy: 7.855 eV
Entropy at 298.15 K (vibrations below 60 cm^-1 counted as 60): 650.1 J/(mol K)
Rotational constants (GHz): 0.467, 0.137, 0.131

37
CC(=O)N[C@@H](CN)C(=O)N[C@H](Cc1cscn1)OC(F)F
N 3.5354 3.5355 0.6217
C 0.2924 -4.1705 -0.9673
S 2.9119 4.4780 2.9155
H -4.6856 -1.6676 -1.4603
H 0.7800 -0.3751 -0.9198
C -1.4768 -0.9149 -1.8078
H 1.8370 2.1317 -0.8152
N -3.7520 -1.4696 -1.1305
H -0.6496 -4.6599 -0.7332
H 1.1964 2.7321 2.8814
F 0.0660 -0.8866 3.3799
C -0.2439 0.1026 2.5333
C 0.1170 -2.7459 -1.4163
H -1.9063 -2.7871 -0.9901
O -2.0655 0.7096 -0.1128
H -1.1098 -0.1681 1.9338
H 0.9322 -4.1767 -0.0874
C -2.9463 -0.8850 -2.1999
O 1.0679 -2.0645 -1.7927
H 0.8038 -4.7194 -1.7540
C -1.1812 0.1020 -0.6990
C 1.9534 1.7140 0.1849
C 2.4677 2.7966 1.0826
H 4.6736 5.1448 1.3428
C 0.6305 1.1115 0.5997
C 3.8651 4.4462 1.4892
H -0.8481 -0.6727 -2.6663
N -1.1386 -2.2555 -1.3716
F -0.5911 1.1791 3.2925
H -0.1247 1.8762 0.7823
O 0.8731 0.3816 1.8119
H -3.2180 0.1438 -2.4444
H 2.6934 0.9130 0.1117
H -3.8279 -0.7976 -0.3771
H -3.0681 -1.4944 -3.0947
C 1.9978 3.1657 2.3096
N 0.1391 0.2471 -0.4325

## CC(=O)N[C@@H](CN)NC1(S(C)(=O)=O)CCCCC1, C11H23N3O3S

Vibrational wavenumbers, cm⁻¹: 37, 66, 78, 83, 84, 92, 107, 128, 162, 177, 183, 202, 224, 231, 245, 261, 272, 287, 302, 333, 355, 374, 391, 453, 457, 468, 475, 493, 515, 547, 579, 588, 628, 635, 693, 753, 770, 783, 808, 866, 873, 879, 889, 929, 940, 945, 966, 975, 996, 1013, 1060, 1061, 1071, 1076, 1087, 1128, 1135, 1144, 1163, 1166, 1176, 1189, 1195, 1254, 1287, 1295, 1307, 1316, 1320, 1327, 1344, 1351, 1364, 1371, 1380, 1390, 1392, 1399, 1407, 1433, 1457, 1463, 1482, 1486, 1490, 1493, 1501, 1502, 1514, 1514, 1521, 1547, 1650, 1739, 3025, 3036, 3038, 3042, 3046, 3055, 3055, 3066, 3081, 3083, 3088, 3096, 3101, 3107, 3132, 3136, 3160, 3166, 3198, 3508, 3516, 3594, 3616
Zero-point energy: 9.701 eV
Entropy at 298.15 K (vibrations below 60 cm^-1 counted as 60): 594.8 J/(mol K)
Rotational constants (GHz): 0.599, 0.301, 0.248

41
CC(=O)N[C@@H](CN)NC1(S(C)(=O)=O)CCCCC1
H 0.2885 2.0842 4.1468
H -2.2322 -2.2753 -1.4276
H 0.4248 2.9737 -1.6156
S -0.5141 -1.1336 1.1250
N -0.0910 4.2763 -0.0753
H -1.3667 -2.9711 2.1821
C 1.3126 1.8744 2.2466
H 1.6941 3.1098 -0.3934
H -1.9989 0.1366 -0.9262
H 1.6070 0.5485 0.0758
H -1.8666 -2.9869 0.4721
H -1.0143 1.8038 -0.0926
H 0.2285 5.0924 -0.5788
O 0.6655 -1.0777 1.9508
C 0.0119 -0.5724 -0.5762
H 1.5882 -0.9785 -1.8933
C -0.6358 -2.3877 -2.8628
N 0.7116 0.6719 -0.3839
O -1.6666 -0.3450 1.4982
C 0.0458 1.8545 0.1403
H 0.0267 -3.4976 -1.1567
H -0.6936 1.6846 2.1000
H 1.2596 -3.3052 -2.3747
C -1.0388 -2.8269 1.1539
C -1.2066 -0.3635 -1.4809
N 0.1219 1.9891 1.5945
H 0.1273 4.4299 0.9006
H 1.2831 0.6325 3.9456
C 0.6135 3.0888 -0.5489
C 1.0271 -1.5637 -1.1615
H -0.1960 -3.4741 0.9362
C 1.2208 1.7002 3.7386
H 1.7347 -1.8510 -0.3808
H 2.0657 2.1976 4.2052
O 2.3836 1.8957 1.6567
C 0.4458 -2.7855 -1.8682
H -0.8643 0.3256 -2.2571
C -1.7441 -1.6224 -2.1543
H -1.0383 -3.2717 -3.3582
H -2.5195 -1.3274 -2.8617
H -0.2007 -1.7531 -3.6402

## CC(=O)NC(CO)(NC(C)=O)c1cc(/C=N\O)nc(O)n1, C11H15N5O5

Vibrational wavenumbers, cm⁻¹: 18, 23, 24, 41, 47, 65, 80, 92, 111, 134, 168, 175, 197, 202, 214, 234, 238, 277, 290, 314, 345, 375, 415, 458, 486, 498, 505, 518, 548, 570, 604, 610, 614, 652, 659, 690, 712, 724, 775, 778, 801, 832, 849, 855, 870, 897, 921, 967, 992, 997, 1017, 1021, 1037, 1062, 1063, 1074, 1109, 1135, 1151, 1174, 1202, 1233, 1279, 1292, 1297, 1316, 1353, 1388, 1397, 1407, 1410, 1462, 1468, 1480, 1481, 1488, 1496, 1501, 1510, 1531, 1552, 1554, 1603, 1637, 1649, 1722, 1737, 3051, 3061, 3061, 3122, 3142, 3146, 3152, 3158, 3190, 3234, 3361, 3569, 3606, 3627, 3801
Zero-point energy: 7.627 eV
Entropy at 298.15 K (vibrations below 60 cm^-1 counted as 60): 628.6 J/(mol K)
Rotational constants (GHz): 0.462, 0.199, 0.172

36
CC(=O)NC(CO)(NC(C)=O)c1cc(/C=N\O)nc(O)n1
N 0.2005 -1.9290 -0.2649
C 3.7179 -0.8707 1.7382
H 3.9907 -3.0081 0.9410
H -1.8832 0.8878 -4.0530
H -1.3231 4.4649 -0.2176
N -0.5317 1.5472 0.3185
C 2.4892 -1.2267 1.0340
N -1.6364 -0.0615 -1.0608
H -1.8148 -1.4187 1.3370
H 0.3200 -3.9982 -1.1012
H -2.6181 -0.2790 -1.0006
H -0.7442 4.5129 1.4409
H -3.3006 0.9299 1.2033
C -1.8956 -0.3339 1.3137
H -1.5356 0.0730 2.2606
C -1.8343 -0.0361 -3.4818
O 0.1280 0.6192 -2.2741
H 3.7655 0.1151 2.1804
O -3.2410 -0.0315 1.0751
O 1.1890 -3.9314 -0.6902
N 4.7860 -1.5723 1.9226
H -2.8405 -0.3875 -3.2680
H -1.3155 -0.7747 -4.0887
C 1.2592 -2.7164 -0.1447
H 1.5132 0.6596 1.4197
H 0.3219 3.9150 0.1491
C -0.9512 0.1559 0.1870
C 0.3021 -0.7123 0.2758
C 1.4361 -0.3129 0.9618
C -0.7017 3.9498 0.5126
C -1.0244 0.2062 -2.2381
O -2.3726 2.4636 1.3196
C -1.2937 2.5853 0.7539
N 2.4038 -2.4392 0.4686
O 4.8368 -2.8277 1.4094
H 0.1980 1.7825 -0.3392